## Reaction thermochemistry (computed, gas phase, 298.15 K, from a machine-learned potential, ±0.03 eV)

| reaction | type | reaction enthalpy (eV) | ΔG (eV) | log10 K |
| --- | --- | --- | --- | --- |
| C=CCNS(=O)(=O)CS(C)(=O)=O + O (water) → CS(=O)(=O)CS(=O)(=O)NCCCO | addition of water to the C=C bond | -0.513 | 0.012 | -0.2 |
| C=CCNS(=O)(=O)C[N+](=O)[O-] + C (methane) → C=CC (propene) + CNS(=O)(=O)C[N+](=O)[O-] | exchange of groups with methane | 0.170 | 0.059 | -1.0 |
| C=CCNS(C)(=O)=O + BrBr (bromine) → CS(=O)(=O)NCC(Br)CBr | addition of bromine to the C=C bond | -1.317 | -0.780 | 13.2 |